**Calculated reaction enthalpies from bond strengths (isolated molecules, 298.15 K, bond dissociation enthalpies in kcal/mol, ±0.5 kcal/mol)**

COCC(C)CC(N)=O + S (hydrogen sulfide) → COCS + CCCC(N)=O: ΔH 6.3 kcal/mol
  broken: C-C in COCC(C)CC(N)=O 86.6, S-H in S (hydrogen sulfide) 90.9
  formed: C-S in COCS 72.4, C-H in CCCC(N)=O 98.8